**Tautomeric equilibria, calculated (gas phase, 298.15 K, ±0.4 kcal/mol)**

{"tautomer_a": "C=CC(=S)CBr", "tautomer_b": "C=CC(S)=CBr", "delta_h_a_to_b_kcal_per_mol": -0.2, "delta_g_a_to_b_kcal_per_mol": -0.4}
{"tautomer_a": "NCNC(=O)CC=O", "tautomer_b": "NCN=C(O)C=CO", "delta_h_a_to_b_kcal_per_mol": 13.0, "delta_g_a_to_b_kcal_per_mol": 13.7}
{"tautomer_a": "NCNC(=O)CC=O", "tautomer_b": "NCNC(=O)C=CO", "delta_h_a_to_b_kcal_per_mol": -2.4, "delta_g_a_to_b_kcal_per_mol": -1.6}
{"tautomer_a": "NCNC(=O)CC=O", "tautomer_b": "NCNC(O)=CC=O", "delta_h_a_to_b_kcal_per_mol": 3.1, "delta_g_a_to_b_kcal_per_mol": 4.1}
{"tautomer_a": "NCNC(=O)CC=O", "tautomer_b": "NCN=C(O)CC=O", "delta_h_a_to_b_kcal_per_mol": 12.8, "delta_g_a_to_b_kcal_per_mol": 13.0}
{"tautomer_a": "CC(=O)C1CC(F)CO1", "tautomer_b": "CC(O)=C1CC(F)CO1", "delta_h_a_to_b_kcal_per_mol": 7.7, "delta_g_a_to_b_kcal_per_mol": 7.7}
{"tautomer_a": "CC(=O)C1CC(F)CO1", "tautomer_b": "C=C(O)C1CC(F)CO1", "delta_h_a_to_b_kcal_per_mol": 12.0, "delta_g_a_to_b_kcal_per_mol": 12.1}
{"tautomer_a": "CC(=O)C[SiH3]", "tautomer_b": "C=C(O)C[SiH3]", "delta_h_a_to_b_kcal_per_mol": 12.5, "delta_g_a_to_b_kcal_per_mol": 13.0}
{"tautomer_a": "CC(=O)C[SiH3]", "tautomer_b": "CC(O)=C[SiH3]", "delta_h_a_to_b_kcal_per_mol": 9.0, "delta_g_a_to_b_kcal_per_mol": 9.7}